Effects of one substituent, computed (gas phase, 298.15 K, machine-learned potential, ±0.6 kcal/mol)

Addition of methanol to the carbonyl group with CO

substituent     molecule                  product                      reaction enthalpy (kcal/mol)
cyano           Cc1ccc(CC(=O)CC#N)cc1     COC(O)(CC#N)Cc1ccc(C)cc1     -11.6
carbamoyl       Cc1ccc(CC(=O)CC(N)=O)cc1  COC(O)(CC(N)=O)Cc1ccc(C)cc1  -10.8
difluoromethyl  Cc1ccc(CC(=O)CC(F)F)cc1   COC(O)(Cc1ccc(C)cc1)CC(F)F   -10.5
H               CC(=O)Cc1ccc(C)cc1        COC(C)(O)Cc1ccc(C)cc1        -10.2
cyclobutyl      Cc1ccc(CC(=O)CC2CCC2)cc1  COC(O)(Cc1ccc(C)cc1)CC1CCC1  -9.4
silyl           Cc1ccc(CC(=O)C[SiH3])cc1  COC(O)(C[SiH3])Cc1ccc(C)cc1  -8.1

Bond dissociation enthalpy

substituent      molecule                product                         bond dissociation enthalpy (kcal/mol)
tert-butyl       COc1ccnc(C(C)(C)C)c1    COc1[c]cnc(C(C)(C)C)c1 + [H]    113.6
aminomethyl      COc1ccnc(CN)c1          COc1[c]cnc(CN)c1 + [H]          113.6
phenyl           COc1ccnc(-c2ccccc2)c1   COc1[c]cnc(-c2ccccc2)c1 + [H]   113.7
benzyl           COc1ccnc(Cc2ccccc2)c1   COc1[c]cnc(Cc2ccccc2)c1 + [H]   113.8
ethynyl          C#Cc1cc(OC)ccn1         C#Cc1cc(OC)[c]cn1 + [H]         113.8
trifluoromethyl  COc1ccnc(C(F)(F)F)c1    COc1[c]cnc(C(F)(F)F)c1 + [H]    113.9
cyano            COc1ccnc(C#N)c1         COc1[c]cnc(C#N)c1 + [H]         114.0
methoxycarbonyl  COC(=O)c1cc(OC)ccn1     COC(=O)c1cc(OC)[c]cn1 + [H]     114.1
formyl           COc1ccnc(C=O)c1         COc1[c]cnc(C=O)c1 + [H]         114.3
acetyl           COc1ccnc(C(C)=O)c1      COc1[c]cnc(C(C)=O)c1 + [H]      114.4
mercapto         COc1ccnc(S)c1           COc1[c]cnc(S)c1 + [H]           114.4
bromo            COc1ccnc(Br)c1          COc1[c]cnc(Br)c1 + [H]          114.4
acetoxy          COc1ccnc(OC(C)=O)c1     COc1[c]cnc(OC(C)=O)c1 + [H]     114.5
dimethylamino    COc1ccnc(N(C)C)c1       COc1[c]cnc(N(C)C)c1 + [H]       114.6
methylthio       COc1ccnc(SC)c1          COc1[c]cnc(SC)c1 + [H]          114.6
methylsulfonyl   COc1ccnc(S(C)(=O)=O)c1  COc1[c]cnc(S(C)(=O)=O)c1 + [H]  114.7
carboxy          COc1ccnc(C(=O)O)c1      COc1[c]cnc(C(=O)O)c1 + [H]      115.0
fluoro           COc1ccnc(F)c1           COc1[c]cnc(F)c1 + [H]           115.0
methoxy          COc1ccnc(OC)c1          COc1[c]cnc(OC)c1 + [H]          115.2
cyclopropyl      COc1ccnc(C2CC2)c1       COc1[c]cnc(C2CC2)c1 + [H]       115.4

Diels-Alder reaction with 1,3-butadiene with C=CC=C

substituent    molecule                        product                               reaction enthalpy (kcal/mol)
hydroxy        C=CC(O)OC(=O)CCC#N              N#CCCC(=O)OC(O)C1CC=CCC1              -42.4
4-cyanophenyl  C=CC(OC(=O)CCC#N)c1ccc(C#N)cc1  N#CCCC(=O)OC(c1ccc(C#N)cc1)C1CC=CCC1  -42.2
H              C=CCOC(=O)CCC#N                 N#CCCC(=O)OCC1CC=CCC1                 -41.2
methoxymethyl  C=CC(COC)OC(=O)CCC#N            COCC(OC(=O)CCC#N)C1CC=CCC1            -40.7
cyclobutyl     C=CC(OC(=O)CCC#N)C1CCC1         N#CCCC(=O)OC(C1CC=CCC1)C1CCC1         -40.2
ethyl          C=CC(CC)OC(=O)CCC#N             CCC(OC(=O)CCC#N)C1CC=CCC1             -40.1